Distorted molecules, computed positions (Å) and forces (meV/Å, ±9). Atoms in the order of the SMILES, hydrogens last

C=C[C@@H]1[C@@H]2[C@@H](c3ccc(C#N)cc3)[C@H]12:

Energy above the relaxed shape: 631 meV

25
positions, forces
C 2.525 -1.789 -2.534 56 -10 -26
C 1.562 -2.610 -2.121 -86 -1 -14
C 0.144 -2.199 -1.929 -170 -217 -228
C -0.253 -0.786 -1.665 1101 -383 1118
C 0.535 -0.596 -0.321 -10406 804 -709
C -0.151 0.452 0.580 1588 -629 -357
C -1.521 0.725 0.635 102 -275 -270
C -2.017 1.701 1.484 67 -18 10
C -1.142 2.421 2.300 -3 18 13
C -1.652 3.432 3.179 -1 -14 -12
N -2.068 4.248 3.888 -2 14 13
C 0.227 2.156 2.258 76 19 34
C 0.711 1.178 1.402 -158 191 156
C -0.407 -1.812 -0.589 1326 937 -243
H 2.308 -0.752 -2.757 1 9 1
H 3.542 -2.131 -2.662 -18 6 5
H 1.792 -3.648 -1.910 7 -23 8
H -0.562 -2.762 -2.533 6 -23 -30
H -1.013 -0.179 -2.124 129 144 78
H 1.485 -0.688 -0.273 6299 -647 273
H -2.206 0.172 0.006 -18 7 7
H -3.076 1.910 1.522 9 -12 -13
H 0.900 2.714 2.892 -14 10 5
H 1.772 0.971 1.369 -10 28 21
H -1.303 -2.140 -0.090 121 69 160

Bond to hydrogen, length, relaxed length, force on H away from its neighbour:
C1–H15 1.083 1.083 8
C1–H16 1.081 1.081 -19
C2–H17 1.084 1.084 25
C3–H18 1.086 1.086 25
C4–H19 1.076 1.076 -43
C5–H20 0.956 1.085 6338
C7–H21 1.082 1.082 4
C8–H22 1.080 1.080 -12
C12–H23 1.080 1.080 -1
C13–H24 1.082 1.082 -16
C14–H25 1.077 1.077 -48

COC[C@@](O)(OC)[S@@](C)=O:

Energy above the relaxed shape: 362 meV

22
positions, forces
C -1.903 1.341 -1.445 23 14 -15
O -0.525 1.462 -1.124 -19 -6 5
C -0.240 1.339 0.251 12 22 5
C 0.055 -0.092 0.657 -28 6 9
O 0.679 -0.136 1.875 -4 12 -9
O -1.150 -0.788 0.606 98 63 -17
C -1.108 -2.143 1.047 5820 1877 29
S 1.274 -0.948 -0.531 -17 -10 8
C 2.356 0.434 -0.890 -4 26 -10
O 2.038 -1.795 0.450 6 1 -13
H -1.987 1.535 -2.510 -3 0 -3
H -2.490 2.082 -0.898 6 -3 3
H -2.278 0.345 -1.218 -11 -10 8
H 0.635 1.947 0.466 0 -4 -2
H -1.070 1.695 0.867 -5 -6 -3
H 1.350 -0.857 1.807 -2 -8 6
H -0.520 -2.765 0.374 106 18 0
H -0.698 -2.209 2.053 98 15 -6
H -2.017 -2.443 1.049 -6091 -1991 -1
H 1.834 1.146 -1.525 11 -12 10
H 3.211 0.006 -1.409 -3 -5 -1
H 2.677 0.881 0.049 3 0 3

Bond to hydrogen, length, relaxed length, force on H away from its neighbour:
C1–H11 1.086 1.086 3
C1–H12 1.092 1.092 -4
C1–H13 1.088 1.088 15
C3–H14 1.087 1.087 -3
C3–H15 1.093 1.093 0
O5–H16 0.987 0.987 4
C7–H17 1.089 1.089 47
C7–H18 1.088 1.088 30
C7–H19 0.957 1.086 6408
C9–H20 1.087 1.087 -19
C9–H21 1.088 1.088 0
C9–H22 1.088 1.088 3

C=C/C(CC(C)(C)C)=N/C:

Energy above the relaxed shape: 5419 meV

27
positions, forces
C 1.092 2.751 1.119 1321 -8893 -3109
C 0.420 2.546 0.033 -15 -4500 -1766
C 0.384 1.117 -0.724 -634 6394 1669
C 0.847 -0.015 -0.087 759 -6731 -551
C -0.251 -1.018 0.574 2358 4701 3021
C 0.373 -2.177 1.190 13543 7276 -7237
C -1.271 -1.420 -0.291 -3006 3300 -4711
C -0.810 -0.179 1.694 1191 -4061 4491
N -0.049 1.309 -1.875 -121 -936 -3139
C -0.022 0.237 -2.859 -2480 -611 -2968
H 1.010 3.509 1.581 -765 10544 5604
H 1.584 2.011 1.716 310 -789 -311
H -0.100 3.283 -0.483 -866 1166 -778
H 1.302 -0.723 -0.859 -250 928 581
H 1.639 0.118 0.593 641 498 1121
H 1.352 -1.813 1.931 -2648 -927 -1982
H 0.900 -2.652 0.296 -680 -525 1548
H -0.140 -2.656 1.711 -8227 -7942 7626
H -0.888 -1.959 -1.148 -293 -314 -216
H -2.062 -1.880 0.183 -1418 -1666 1103
H -1.870 -0.422 -0.701 1613 -2298 548
H -0.016 0.223 2.420 -825 -1170 -840
H -1.597 -0.800 2.308 1495 1011 -877
H -1.264 0.653 1.471 -2726 4384 -2028
H 0.499 -0.761 -2.701 -448 1359 286
H 0.300 0.632 -3.924 -275 -468 2305
H -1.176 -0.012 -3.091 2446 270 610

Bond to hydrogen, length, relaxed length, force on H away from its neighbour:
C1–H11 0.891 1.080 11940
C1–H12 1.071 1.079 514
C2–H13 1.039 1.082 1647
C4–H14 1.142 1.090 -1068
C4–H15 1.052 1.092 1270
C6–H16 1.281 1.092 -3435
C6–H17 1.141 1.091 -1308
C6–H18 0.874 1.090 13726
C7–H19 1.082 1.090 224
C7–H20 1.031 1.091 2339
C7–H21 1.234 1.091 -2823
C8–H22 1.149 1.091 -1511
C8–H23 1.176 1.091 -1993
C8–H24 0.974 1.089 5482
C10–H25 1.137 1.091 -1359
C10–H26 1.181 1.089 -2311
C10–H27 1.203 1.090 -2520

N=C/C=C\O:

Energy above the relaxed shape: 219 meV

10
positions, forces
N -1.226 -0.863 0.295 -1046 -1197 396
C -0.738 -0.350 -0.756 1609 1769 -200
C 0.492 0.489 -0.646 -1944 -621 -3635
C 1.124 0.633 0.477 1596 113 4227
O 0.748 0.099 1.681 161 323 -1174
H -2.054 -1.427 0.074 271 303 266
H -1.206 -0.412 -1.727 -62 -223 -299
H 0.886 0.976 -1.558 -334 -432 749
H 2.039 1.202 0.634 -236 -18 -476
H -0.079 -0.403 1.489 -14 -16 146

Bond to hydrogen, length, relaxed length, force on H away from its neighbour:
N1–H6 1.026 1.013 -443
C2–H7 1.080 1.089 309
C3–H8 1.106 1.077 -926
C4–H9 1.089 1.082 -276
O5–H10 0.986 0.994 -9

C=C[C@@H](CC(=O)O)S/C=C\c1ccco1:

Energy above the relaxed shape: 7381 meV

27
positions, forces
C 2.652 1.957 -1.000 -1691 -5289 4338
C 2.590 0.730 -0.255 -3068 5619 -136
C 1.611 0.323 0.944 -3441 7647 -8732
C 0.733 1.747 1.196 1177 -2730 5803
C 1.538 2.836 1.920 1392 3075 -2264
O 1.497 4.102 1.571 444 -6246 2564
O 2.501 2.241 2.833 -954 5558 -762
S 0.500 -0.888 0.462 -804 -2788 818
C -0.183 -0.322 -0.956 -4131 2490 -4982
C -1.482 -0.696 -1.644 5654 -1838 6308
C -2.205 -1.917 -0.978 -1525 17613 -19319
C -2.163 -2.714 -0.177 3317 -14932 16210
C -3.322 -3.557 -0.158 -3633 1019 -3185
C -4.109 -2.970 -1.259 1583 -3157 2646
O -3.344 -2.024 -1.809 -1316 357 103
H 3.400 1.987 -1.680 1987 439 -2135
H 1.950 2.712 -0.860 -737 1336 157
H 3.251 0.054 -0.547 2837 -3100 -911
H 2.218 0.056 1.611 4038 -2131 6114
H 0.155 2.154 0.418 -521 17 -1040
H 0.068 1.328 2.105 712 1176 -2131
H 2.937 3.167 3.158 -1094 -3263 -796
H 0.284 0.632 -1.460 -527 -2089 1128
H -1.631 -0.201 -2.570 -776 -187 -524
H -1.220 -2.835 0.391 -1117 -188 158
H -3.716 -4.413 0.402 829 614 44
H -5.053 -3.364 -1.737 1365 976 529

Bond to hydrogen, length, relaxed length, force on H away from its neighbour:
C1–H16 1.011 1.079 2918
C1–H17 1.040 1.082 1488
C2–H18 0.990 1.083 4282
C3–H19 0.941 1.090 7547
C4–H20 1.051 1.087 1063
C4–H21 1.202 1.091 -2416
O7–H22 1.074 0.965 -3499
C9–H23 1.176 1.082 -2388
C10–H24 1.061 1.081 479
C12–H25 1.107 1.074 -850
C13–H26 1.096 1.076 -755
C14–H27 1.129 1.075 -1706

Cc1ccc([C@@H]2O[C@@H]2CO)cc1:

Energy above the relaxed shape: 4266 meV

24
positions, forces
C -2.799 -0.818 -2.608 2801 -6600 675
C -1.921 -0.598 -1.426 594 2962 305
C -1.519 -1.511 -0.545 -1357 -8382 20
C -0.679 -1.399 0.515 626 2818 368
C -0.259 -0.091 0.679 4296 -4581 7914
C 0.643 0.231 1.923 -831 -1983 -328
O 1.059 1.524 2.187 1563 -170 -810
C 2.095 0.434 1.849 -859 1649 -2490
C 2.913 0.609 0.518 -8735 12972 4127
O 3.781 1.812 0.662 609 -4025 -1015
C -0.581 0.864 -0.074 699 4481 -397
C -1.334 0.637 -1.073 -5234 -70 -7831
H -3.313 -1.904 -2.426 625 2785 -405
H -2.098 -1.103 -3.444 -889 782 347
H -3.444 -0.086 -2.833 -2307 2567 -838
H -1.829 -2.664 -0.712 178 2560 125
H -0.368 -2.066 1.279 -195 -1159 -69
H 0.350 -0.298 2.844 -242 58 -472
H 2.691 0.203 2.645 1144 -537 2277
H 2.029 0.812 -0.154 1523 -108 -254
H 3.302 -0.164 0.348 6563 -10732 -2792
H 3.141 2.442 0.847 -1553 2130 602
H -0.297 1.830 0.088 1083 2344 653
H -1.535 1.428 -1.795 -100 238 288

Bond to hydrogen, length, relaxed length, force on H away from its neighbour:
C1–H13 1.215 1.089 -2814
C1–H14 1.128 1.090 -1008
C1–H15 1.001 1.089 3551
C3–H16 1.206 1.082 -2511
C4–H17 1.061 1.083 622
C6–H18 1.102 1.085 -358
C8–H19 1.021 1.085 2565
C9–H20 1.129 1.091 -1061
C9–H21 0.882 1.090 12840
O10–H22 0.917 0.961 2669
C11–H23 1.020 1.082 2626
C12–H24 1.090 1.083 0